## Geometry of COC(=O)[C@H](N)CC(F)F, C5H9F2NO2, calculated (gas phase, Å, at the energy minimum)

19
COC(=O)[C@H](N)CC(F)F
N -0.0484 1.2501 1.6635
C -0.7277 -0.8042 0.4566
H -1.5015 -3.3103 0.4634
H -0.6161 -3.6366 -1.0533
O -0.2338 -1.8279 -0.2490
H 1.3955 2.8137 0.0886
F 2.6923 1.4540 -0.5590
C 1.4901 2.0798 -0.7065
H 1.2584 -0.1340 0.8185
H 0.5839 0.3653 -1.5450
H -2.0198 -2.5318 -1.0408
F 1.5283 2.7323 -1.8997
C -1.1623 -2.8960 -0.4817
H -0.5529 1.5760 -0.9281
H -1.0465 1.4261 1.6372
H 0.1347 0.8336 2.5663
C 0.3867 1.0583 -0.7281
C 0.2894 0.3163 0.6054
O -1.8503 -0.7648 0.8918

Rotational constants (GHz): 2.309, 0.661, 0.592